Isomers of C5H6BrClO (calculated, isolated molecules, 298.15 K, machine-learned potential, ±0.016 eV)

| isomer | relative enthalpy (eV) |
| --- | --- |
| O=C1[C@@H](Cl)CC[C@@H]1Br | 0.000 |
| O=C(/C=C/CCl)CBr | 0.641 |
| O=C(/C=C/CBr)CCl | 0.638 |
| C=CO[C@@H](Br)/C=C\Cl | 1.517 |
| C=C[C@@H](Cl)O/C=C\Br | 1.618 |